# Calculated enthalpies of isomers of C12H23NO (gas phase, 298.15 K, ±1 kJ/mol)

| isomer | enthalpy above the lowest of these (kJ/mol) |
| --- | --- |
| OCC[C@H]1CNCC[C@@H]2CCCC[C@@H]21 | 24 |
| OCC[C@H]1CNCC[C@@H]2CCCC[C@H]21 | 19 |
| OCC[C@H]1CNCC[C@H]2CCCC[C@H]21 | 16 |
| OCC[C@H]1CNCC[C@H]2CCCC[C@@H]21 | 0 |